Bond dissociation enthalpies (computed, isolated molecules, 298.15 K, some bonds left out, ±2 kJ/mol):

CC(=O)ONCC1CO1

bond	radicals formed	bond dissociation enthalpy (kJ/mol)
C-C	methyl radical, [CH3] + O=[C]ONCC1CO1	398.8
C-O	acetyl radical, C[C]=O + [O]NCC1CO1	288.8
N-O	CC([O])=O + [NH]CC1CO1	239.1
C-N	CC(=O)O[NH] + [CH2]C1CO1	305.6
C-C	[CH2]NOC(C)=O + [CH]1CO1	386.6
C-H	[CH2]C(=O)ONCC1CO1 + hydrogen atom, [H]	415.0
N-H	CC(=O)O[N]CC1CO1 + hydrogen atom, [H]	372.5
C-H	CC(=O)ON[CH]C1CO1 + hydrogen atom, [H]	390.3
C-H	CC(=O)ONC[C]1CO1 + hydrogen atom, [H]	426.8
C-H	CC(=O)ONCC1[CH]O1 + hydrogen atom, [H]	434.0

CC(=O)ONCC=O

bond	radicals formed	bond dissociation enthalpy (kJ/mol)
C-C	methyl radical, [CH3] + O=[C]ONCC=O	394.9
C-O	acetyl radical, C[C]=O + [O]NCC=O	289.4
N-O	CC([O])=O + [NH]CC=O	232.6
C-N	CC(=O)O[NH] + [CH2]C=O	279.4
C-C	[CH2]NOC(C)=O + formyl radical, [CH]=O	327.2
C-H	[CH2]C(=O)ONCC=O + hydrogen atom, [H]	413.1
N-H	CC(=O)O[N]CC=O + hydrogen atom, [H]	371.3
C-H	CC(=O)ON[CH]C=O + hydrogen atom, [H]	350.5
C-H	CC(=O)ONC[C]=O + hydrogen atom, [H]	372.4

CC(=O)ONCCCO

bond	radicals formed	bond dissociation enthalpy (kJ/mol)
C-C	methyl radical, [CH3] + O=[C]ONCCCO	394.4
C-O	acetyl radical, C[C]=O + [O]NCCCO	288.7
N-O	CC([O])=O + [NH]CCCO	237.2
C-N	CC(=O)O[NH] + [CH2]CCO	323.7
C-C	[CH2]NOC(C)=O + [CH2]CO	367.7
C-C	[CH2]CNOC(C)=O + [CH2]O	371.7
C-O	[CH2]CCNOC(C)=O + hydroxyl radical, [OH]	401.7
C-H	[CH2]C(=O)ONCCCO + hydrogen atom, [H]	411.9
N-H	CC(=O)O[N]CCCO + hydrogen atom, [H]	369.6
C-H	CC(=O)ON[CH]CCO + hydrogen atom, [H]	398.5
C-H	CC(=O)ONC[CH]CO + hydrogen atom, [H]	413.2
C-H	CC(=O)ONCC[CH]O + hydrogen atom, [H]	399.6
O-H	CC(=O)ONCCC[O] + hydrogen atom, [H]	445.4

CC(=O)ONCCCl

bond	radicals formed	bond dissociation enthalpy (kJ/mol)
C-C	methyl radical, [CH3] + O=[C]ONCCCl	392.3
C-O	acetyl radical, C[C]=O + [O]NCCCl	287.4
N-O	CC([O])=O + [NH]CCCl	235.9
C-N	CC(=O)O[NH] + [CH2]CCl	311.6
C-C	[CH2]NOC(C)=O + [CH2]Cl	353.3
C-Cl	[CH2]CNOC(C)=O + chlorine atom, [Cl]	354.6
C-H	[CH2]C(=O)ONCCCl + hydrogen atom, [H]	411.4
N-H	CC(=O)O[N]CCCl + hydrogen atom, [H]	369.4
C-H	CC(=O)ON[CH]CCl + hydrogen atom, [H]	391.1
C-H	CC(=O)ONC[CH]Cl + hydrogen atom, [H]	412.7

CC(=O)ONCCO

bond	radicals formed	bond dissociation enthalpy (kJ/mol)
C-C	methyl radical, [CH3] + O=[C]ONCCO	398.4
C-O	acetyl radical, C[C]=O + [O]NCCO	292.2
N-O	CC([O])=O + [NH]CCO	241.7
C-N	CC(=O)O[NH] + [CH2]CO	327.2
C-C	[CH2]NOC(C)=O + [CH2]O	358.3
C-O	[CH2]CNOC(C)=O + hydroxyl radical, [OH]	407.2
C-H	[CH2]C(=O)ONCCO + hydrogen atom, [H]	412.4
N-H	CC(=O)O[N]CCO + hydrogen atom, [H]	375.6
C-H	CC(=O)ON[CH]CO + hydrogen atom, [H]	411.9
C-H	CC(=O)ONC[CH]O + hydrogen atom, [H]	400.6
O-H	CC(=O)ONCC[O] + hydrogen atom, [H]	449.6

CC(=O)ONCCl

bond	radicals formed	bond dissociation enthalpy (kJ/mol)
C-C	methyl radical, [CH3] + O=[C]ONCCl	400.9
C-O	acetyl radical, C[C]=O + [O]NCCl	302.4
N-O	CC([O])=O + [NH]CCl	242.1
C-N	CC(=O)O[NH] + [CH2]Cl	316.5
C-Cl	[CH2]NOC(C)=O + chlorine atom, [Cl]	344.9
C-H	[CH2]C(=O)ONCCl + hydrogen atom, [H]	413.3
N-H	CC(=O)O[N]CCl + hydrogen atom, [H]	383.7
C-H	CC(=O)ON[CH]Cl + hydrogen atom, [H]	406.3

CC(=O)ONCN(C)C

bond	radicals formed	bond dissociation enthalpy (kJ/mol)
C-C	methyl radical, [CH3] + CN(C)CNO[C]=O	392.2
C-O	acetyl radical, C[C]=O + CN(C)CN[O]	287.0
N-O	CC([O])=O + CN(C)C[NH]	235.3
C-N	CC(=O)O[NH] + [CH2]N(C)C	287.2
C-N	[CH2]NOC(C)=O + C[N]C	323.7
C-N	C[N]CNOC(C)=O + methyl radical, [CH3]	328.7
C-H	[CH2]C(=O)ONCN(C)C + hydrogen atom, [H]	412.6
N-H	CC(=O)O[N]CN(C)C + hydrogen atom, [H]	370.7
C-H	[CH2]N(C)CNOC(C)=O + hydrogen atom, [H]	378.7

CC(=O)ONCP(C)C

bond	radicals formed	bond dissociation enthalpy (kJ/mol)
C-C	methyl radical, [CH3] + CP(C)CNO[C]=O	393.4
C-O	acetyl radical, C[C]=O + CP(C)CN[O]	285.6
N-O	CC([O])=O + CP(C)C[NH]	228.5
C-N	CC(=O)O[NH] + [CH2]P(C)C	288.6
C-P	[CH2]NOC(C)=O + C[P]C	284.9
C-P	C[P]CNOC(C)=O + methyl radical, [CH3]	313.7
C-H	[CH2]C(=O)ONCP(C)C + hydrogen atom, [H]	413.7
N-H	CC(=O)O[N]CP(C)C + hydrogen atom, [H]	357.6
C-H	CC(=O)ON[CH]P(C)C + hydrogen atom, [H]	385.2
C-H	[CH2]P(C)CNOC(C)=O + hydrogen atom, [H]	403.4